Conformers, computed (isolated molecules, atoms numbered as in the SMILES, hydrogens last, from a machine-learned potential, ±0.1 kcal/mol)

C=C(CO/C=C/C=O)NC(C)=O:

conformer,shape,energy above the lowest (kcal/mol)
1,C1-C2-C3-O4 133°; C2-C3-O4-C5 180°; C3-O4-C5-C6 0°; C5-C6-C7-O8 180°; C1-C2-N9-C10 3°,0.00
2,C1-C2-C3-O4 17°; C2-C3-O4-C5 78°; C3-O4-C5-C6 -4°; C5-C6-C7-O8 179°; C1-C2-N9-C10 152°,1.08
3,C1-C2-C3-O4 135°; C2-C3-O4-C5 179°; C3-O4-C5-C6 1°; C5-C6-C7-O8 2°; C1-C2-N9-C10 3°,1.58
4,C1-C2-C3-O4 120°; C2-C3-O4-C5 129°; C3-O4-C5-C6 176°; C5-C6-C7-O8 -180°; C1-C2-N9-C10 152°,1.60
5,C1-C2-C3-O4 134°; C2-C3-O4-C5 172°; C3-O4-C5-C6 177°; C5-C6-C7-O8 -180°; C1-C2-N9-C10 5°,2.06

CO/C(Cc1ccncc1)=N/CCCO:

conformer,shape,energy above the lowest (kcal/mol)
1,C1-O2-C3-C4 -177°; O2-C3-C4-C5 88°; C3-C4-C5-C6 28°; C3-N11-C12-C13 140°; N11-C12-C13-C14 58°; hydrogen bond O15-H···N11 1.96 Å,0.00
2,C1-O2-C3-C4 -178°; O2-C3-C4-C5 100°; C3-C4-C5-C6 -50°; C3-N11-C12-C13 -117°; N11-C12-C13-C14 64°,0.90
3,C1-O2-C3-C4 -179°; O2-C3-C4-C5 108°; C3-C4-C5-C6 132°; C3-N11-C12-C13 109°; N11-C12-C13-C14 -179°,1.08
4,C1-O2-C3-C4 -179°; O2-C3-C4-C5 108°; C3-C4-C5-C6 128°; C3-N11-C12-C13 107°; N11-C12-C13-C14 -179°,2.21

CO/C(Cc1ccncc1)=N\CCCO:

conformer,shape,energy above the lowest (kcal/mol)
1,C1-O2-C3-C4 5°; O2-C3-C4-C5 73°; C3-C4-C5-C6 38°; C3-N11-C12-C13 -174°; N11-C12-C13-C14 -55°; hydrogen bond O15-H···N11 1.97 Å,0.00
2,C1-O2-C3-C4 7°; O2-C3-C4-C5 74°; C3-C4-C5-C6 35°; C3-N11-C12-C13 101°; N11-C12-C13-C14 -64°,0.80
3,C1-O2-C3-C4 8°; O2-C3-C4-C5 178°; C3-C4-C5-C6 -106°; C3-N11-C12-C13 144°; N11-C12-C13-C14 56°; hydrogen bond O15-H···N11 2.00 Å,1.16
4,C1-O2-C3-C4 -7°; O2-C3-C4-C5 -74°; C3-C4-C5-C6 150°; C3-N11-C12-C13 168°; N11-C12-C13-C14 -59°,2.27
5,C1-O2-C3-C4 -14°; O2-C3-C4-C5 -69°; C3-C4-C5-C6 146°; C3-N11-C12-C13 -172°; N11-C12-C13-C14 63°,2.55

CC(C)CC(=O)[C@@H](O)F:

conformer,shape,energy above the lowest (kcal/mol)
1,C1-C2-C4-C5 -169°; C2-C4-C5-O6 10°; C4-C5-C7-O8 175°; C5-C7-O8-H20 19°; hydrogen bond O8-H···O6 2.04 Å,0.00
2,C1-C2-C4-C5 -61°; C2-C4-C5-O6 107°; C4-C5-C7-O8 172°; C5-C7-O8-H20 19°; hydrogen bond O8-H···O6 2.03 Å,0.53
3,C1-C2-C4-C5 65°; C2-C4-C5-O6 -83°; C4-C5-C7-O8 178°; C5-C7-O8-H20 16°; hydrogen bond O8-H···O6 2.03 Å,0.94
4,C1-C2-C4-C5 -62°; C2-C4-C5-O6 -5°; C4-C5-C7-O8 171°; C5-C7-O8-H20 20°; hydrogen bond O8-H···O6 2.03 Å,1.21
5,C1-C2-C4-C5 58°; C2-C4-C5-O6 81°; C4-C5-C7-O8 172°; C5-C7-O8-H20 20°; hydrogen bond O8-H···O6 2.04 Å,1.31